Spiral of single atoms of Cl and Na, Na17Cl11, calculated

Start (Å):
Cl (-2.62, -0.06, 0.01); Na (-2.10, -2.56, 0.02); Na (0.09, -3.99, -0.07); Na (2.87, -3.45, -0.04); Na (4.65, -1.49, -0.02); Cl (5.27, 1.19, -0.08); Na (4.36, 3.60, -0.01); Na (2.58, 5.51, -0.02); Na (-0.06, 6.35, -0.09); Cl (-2.55, 6.24, -0.06); Cl (-4.82, 5.05, 0.07); Na (-6.80, 3.00, 0.04); Cl (-7.69, 0.61, -0.01); Cl (-7.86, -2.10, -0.07); Cl (-7.00, -4.69, -0.03); Na (-5.19, -6.71, 0.02); Cl (-2.83, -8.19, 0.08); Cl (-0.42, -8.99, 0.05); Na (2.36, -9.07, -0.07); Cl (4.89, -8.17, 0.07); Na (7.07, -6.58, -0.06); Na (8.75, -4.60, 0.01); Na (10.06, -2.23, -0.01); Cl (10.36, 0.38, -0.03); Na (10.30, 2.95, -0.02); Na (9.27, 5.68, -0.11); Na (7.68, 7.96, -0.03); Na (5.80, 9.81, 0.01)

Relaxed: Na17Cl11
Energy released: 2618 kJ/mol, ±2%

Relaxed positions (Å):
Cl 0.10 -0.20 1.26
Na -2.37 0.74 0.28
Na -1.11 -2.66 1.01
Na 0.69 -5.57 -0.22
Na 2.30 -2.02 0.71
Cl 4.04 -0.14 0.71
Na 2.22 1.74 0.77
Na -0.53 4.63 1.65
Na -3.69 4.04 0.18
Cl -1.73 5.64 -0.39
Cl 1.38 3.29 2.76
Na -0.41 1.50 3.24
Cl -2.46 2.76 2.18
Cl -3.29 2.26 -1.64
Cl -3.52 -1.56 0.84
Na -4.05 -3.73 -0.35
Cl -1.88 -4.99 -0.05
Cl 2.23 -7.43 -0.92
Na 4.71 -7.60 -1.13
Cl 7.19 -7.24 -1.14
Na 8.73 -5.32 -0.63
Na 10.90 -3.23 0.78
Na 8.81 -1.66 -1.32
Cl 7.54 0.28 -2.26
Na 5.60 1.19 -0.93
Na 4.04 4.53 -0.88
Na 2.11 2.49 -2.81
Na -1.14 3.71 -2.16